Isomers of C8H13O3P, calculated (gas phase, 298.15 K, ±0.5 kcal/mol)

isomer,relative enthalpy (kcal/mol)
CP(C)[C@H]1C(=O)OC[C@@H]1[C@H]1CO1,6.3
C=C[C@H](C=O)OC(=O)CP(C)C,0.0